Enthalpies of isomers, computed (gas phase, 298.15 K)

C7H9N3O3S (±0.2 kcal/mol)

isomer: enthalpy above the lowest of these (kcal/mol)
N#C[C@@]12N[C@@H]([N+](=O)[O-])CC[C@@H]1OCS2: 0.0
N#C[C@@]12N[C@H]([N+](=O)[O-])CC[C@@H]1OCS2: 3.6
N#C[C@@]12N[C@@H]([N+](=O)[O-])CC[C@H]1OCS2: 4.4
N#C[C@@]12N[C@H]([N+](=O)[O-])CC[C@H]1OCS2: 4.8

C12H14N4O6S2 (±0.3 kcal/mol)

CC(=O)[C@@H]1CC[C@H](S(=O)(=O)c2cocc2Oc2nnn[nH]2)[C@H](S)O1: 0.0
CC(=O)[C@@H]1CC[C@@H](S(=O)(=O)c2cocc2Oc2nnn[nH]2)[C@H](S)O1: 0.5
CC(=O)[C@@H]1CC[C@@H](S(=O)(=O)c2cocc2Oc2nnn[nH]2)[C@@H](S)O1: 1.0

C19H33NO3 (±1 kcal/mol)

O=C(CCO[C@]12CCC[C@H]1CCC2)N[C@@H]1CCCC[C@@H](CO)C1: 0.0
O=C(NC1CCCCCCC1)[C@@]12CCCC[C@]1(CCO)OCC2: 1.9
CC[C@@H]1CC[C@@H](C[C@@H]2COC[C@@]3(C(=O)O)CCCC[C@@H]23)CNC1: 2.1
CCO[C@@H]1C[C@@H]2OCC[C@@H](NC(C)=O)C[C@@H]2C[C@H]2CCCC[C@@H]21: 6.3

C15H26O (±0.7 kcal/mol)

C1CCC(O[C@@H]2CCC[C@H]3CCC[C@@H]32)CC1: 0.0
C1CCC(CO[C@@H]2CCC[C@@H]3CCC[C@H]32)C1: 7.3
C1CC[C@@]23CCCC[C@H]2COCCC[C@@H]3C1: 8.7
CC(=O)[C@@H]1CCCC[C@H]2CCCCC[C@H]2C1: 8.7
C1CC[C@@H]2CCCC[C@H]3CCCO[C@]23CC1: 10.2
C1CCC[C@@]23CCCC[C@@H]2OCC[C@@H]3CC1: 10.4
C1CC[C@@H]2CCC[C@H]3OCCCC[C@@]23CC1: 11.2
C[C@@H](C1CC1)[C@@]12CCC[C@@H]1[C@@H](CCO)CC2: 23.0

C9H14O2 (±0.5 kcal/mol)

CC#C[C@@H](CCC)OC(C)=O: 0.0
C#CCC[C@@H](CC)OC(C)=O: 0.3
C#CC[C@@H](CCC)OC(C)=O: 0.5
C=C(CO/C=C\C)CC(C)=O: 6.9
C=C(C=O)CO/C=C/C(C)C: 11.2
C=C(C)/C=C/OCC(=C)CO: 21.3
C=CC/C=C/OCC(=C)CO: 28.5
C=CC(=C)CO/C=C/COC: 34.7

C15H27ClN2O (±0.3 kcal/mol)

CN[C@@H]1C[C@H]2[C@@H](CCN[C@H]2Cl)[C@@H]2CCC[C@H](CO)[C@H]21: 0.0
CN[C@@H]1C[C@@H]2[C@H](CCN[C@@H]2Cl)[C@H]2CCC[C@@H](CO)[C@@H]21: 1.9
CN[C@@H]1C[C@@H]2[C@@H](CCN[C@H]2Cl)[C@@H]2CCC[C@@H](CO)[C@@H]21: 2.4
CN[C@@H]1C[C@@H]2[C@H](CCN[C@H]2Cl)[C@@H]2CCC[C@H](CO)[C@H]21: 3.7

C4H7FO2S (±0.4 kcal/mol)

O=C(O)CC[C@@H](F)S: 0.0
O=C(O)[C@@H](S)CCF: 3.5
CC(=O)O[C@@H](F)CS: 3.7
O=C(O)CCSCF: 5.1
COC(=O)C[C@@H](F)S: 12.2
CC(=O)OCSCF: 14.1
COC(=O)CSCF: 17.1
O=C(CO)SCCF: 18.7
OCCC(=S)OCF: 29.9
C=CS(=O)(=O)CCF: 41.6
COCC(=S)OCF: 43.0

C6H12N2O (±0.19 kcal/mol)

C=CC/C(=N\O)N(C)C: 0.0
C=CC/C(=N/O)N(C)C: 4.5